Computed enthalpies of homolysis (isolated molecules, 298.15 K, from a machine-learned potential, ±2 kJ/mol)

O=[N+]([O-])c1ccc(C=Cc2ccccc2)cc1:

bond: radicals formed; enthalpy of homolysis (kJ/mol)
- C-C: O=[N+]([O-])c1cc[c]cc1 + [CH]=Cc1ccccc1; 494
- C-C: [CH]=Cc1ccc([N+](=O)[O-])cc1 + [c]1ccccc1 (phenyl radical); 491
- C-H: O=[N+]([O-])c1[c]cc(C=Cc2ccccc2)cc1 + [H] (hydrogen atom); 483
- C-H: O=[N+]([O-])c1ccc(C=Cc2cc[c]cc2)cc1 + [H] (hydrogen atom); 473
- C-H: O=[N+]([O-])c1ccc(C=Cc2c[c]ccc2)cc1 + [H] (hydrogen atom); 472
- C-H: O=[N+]([O-])c1c[c]c(C=Cc2ccccc2)cc1 + [H] (hydrogen atom); 471
- C-H: O=[N+]([O-])c1ccc(C=Cc2[c]cccc2)cc1 + [H] (hydrogen atom); 468
- C-H: O=[N+]([O-])c1ccc(C=[C]c2ccccc2)cc1 + [H] (hydrogen atom); 434
- C-H: O=[N+]([O-])c1ccc([C]=Cc2ccccc2)cc1 + [H] (hydrogen atom); 430
- C-N: O=[N+][O-] + [c]1ccc(C=Cc2ccccc2)cc1; 311

OB(O)c1cccc(C=CC2CC2)c1:

- B-O: [OH] (hydroxyl radical) + O[B]c1cccc(C=CC2CC2)c1; 627
- C-B: O[B]O + [c]1cccc(C=CC2CC2)c1; 496
- C-C: OB(O)c1c[c]ccc1 + [CH]=CC1CC1; 490
- O-H: [O]B(O)c1cccc(C=CC2CC2)c1 + [H] (hydrogen atom); 487
- C-H: OB(O)c1cc[c]c(C=CC2CC2)c1 + [H] (hydrogen atom); 473
- C-H: OB(O)c1c[c]cc(C=CC2CC2)c1 + [H] (hydrogen atom); 470
- C-C: [CH]=Cc1cccc(B(O)O)c1 + [CH]1CC1; 466
- C-H: OB(O)c1[c]ccc(C=CC2CC2)c1 + [H] (hydrogen atom); 463
- C-H: OB(O)c1cccc(C=CC2[CH]C2)c1 + [H] (hydrogen atom); 459
- C-H: OB(O)c1[c]c(C=CC2CC2)ccc1 + [H] (hydrogen atom); 459
- C-H: OB(O)c1cccc(C=[C]C2CC2)c1 + [H] (hydrogen atom); 449
- C-H: OB(O)c1cccc([C]=CC2CC2)c1 + [H] (hydrogen atom); 438
- C-H: OB(O)c1cccc(C=C[C]2CC2)c1 + [H] (hydrogen atom); 383

OCC=Cc1cccc(Br)c1:

- C-C: [CH]=CCO + Brc1c[c]ccc1; 489
- C-H: OCC=Cc1cc[c]c(Br)c1 + [H] (hydrogen atom); 479
- C-H: OCC=Cc1[c]c(Br)ccc1 + [H] (hydrogen atom); 475
- C-H: OCC=Cc1[c]ccc(Br)c1 + [H] (hydrogen atom); 472
- C-H: OCC=Cc1c[c]cc(Br)c1 + [H] (hydrogen atom); 472
- C-H: OC[C]=Cc1cccc(Br)c1 + [H] (hydrogen atom); 458
- O-H: [O]CC=Cc1cccc(Br)c1 + [H] (hydrogen atom); 443
- C-H: OCC=[C]c1cccc(Br)c1 + [H] (hydrogen atom); 436
- C-C: [CH2]O + [CH]=Cc1cccc(Br)c1; 409
- C-Br: OCC=Cc1c[c]ccc1 + [Br] (bromine atom); 343
- C-H: O[CH]C=Cc1cccc(Br)c1 + [H] (hydrogen atom); 317
- C-O: [OH] (hydroxyl radical) + [CH2]C=Cc1cccc(Br)c1; 313

OCCC=Cc1cccc(C2CC2)c1:

- C-C: [CH]=CCCO + [c]1cccc(C2CC2)c1; 485
- C-H: OCCC=Cc1c[c]cc(C2CC2)c1 + [H] (hydrogen atom); 472
- C-H: OCCC=Cc1[c]ccc(C2CC2)c1 + [H] (hydrogen atom); 470
- C-C: OCCC=Cc1c[c]ccc1 + [CH]1CC1; 467
- C-H: OCCC=Cc1cc[c]c(C2CC2)c1 + [H] (hydrogen atom); 467
- C-H: OCCC=Cc1[c]c(C2CC2)ccc1 + [H] (hydrogen atom); 462
- C-H: OCCC=Cc1cccc(C2[CH]C2)c1 + [H] (hydrogen atom); 452
- C-H: OCC[C]=Cc1cccc(C2CC2)c1 + [H] (hydrogen atom); 450
- O-H: [O]CCC=Cc1cccc(C2CC2)c1 + [H] (hydrogen atom); 444
- C-H: OCCC=[C]c1cccc(C2CC2)c1 + [H] (hydrogen atom); 432
- C-C: [CH2]CO + [CH]=Cc1cccc(C2CC2)c1; 424
- C-H: OCCC=Cc1cccc([C]2CC2)c1 + [H] (hydrogen atom); 405
- C-H: O[CH]CC=Cc1cccc(C2CC2)c1 + [H] (hydrogen atom); 397
- C-O: [OH] (hydroxyl radical) + [CH2]CC=Cc1cccc(C2CC2)c1; 396
- C-H: OC[CH]C=Cc1cccc(C2CC2)c1 + [H] (hydrogen atom); 349
- C-C: [CH2]O + [CH2]C=Cc1cccc(C2CC2)c1; 287

OCCC=Cc1cccc(S)c1:

- C-C: [CH]=CCCO + Sc1c[c]ccc1; 489
- C-H: OCCC=Cc1cc[c]c(S)c1 + [H] (hydrogen atom); 474
- C-H: OCCC=Cc1[c]ccc(S)c1 + [H] (hydrogen atom); 471
- C-H: OCCC=Cc1c[c]cc(S)c1 + [H] (hydrogen atom); 471
- C-H: OCCC=Cc1[c]c(S)ccc1 + [H] (hydrogen atom); 469
- C-H: OCC[C]=Cc1cccc(S)c1 + [H] (hydrogen atom); 451
- O-H: [O]CCC=Cc1cccc(S)c1 + [H] (hydrogen atom); 446
- C-H: OCCC=[C]c1cccc(S)c1 + [H] (hydrogen atom); 437
- C-C: [CH2]CO + [CH]=Cc1cccc(S)c1; 427
- C-O: [OH] (hydroxyl radical) + [CH2]CC=Cc1cccc(S)c1; 399
- C-H: O[CH]CC=Cc1cccc(S)c1 + [H] (hydrogen atom); 397
- C-S: OCCC=Cc1c[c]ccc1 + [SH] (sulfanyl radical); 367
- C-H: OC[CH]C=Cc1cccc(S)c1 + [H] (hydrogen atom); 349
- S-H: OCCC=Cc1cccc([S])c1 + [H] (hydrogen atom); 337
- C-C: [CH2]O + [CH2]C=Cc1cccc(S)c1; 287

OCCc1cccc(C=CB(O)O)c1:

- B-O: O[B]C=Cc1cccc(CCO)c1 + [OH] (hydroxyl radical); 617
- C-B: [CH]=Cc1cccc(CCO)c1 + O[B]O; 486
- O-H: [O]B(O)C=Cc1cccc(CCO)c1 + [H] (hydrogen atom); 480
- C-C: OCCc1c[c]ccc1 + [CH]=CB(O)O; 478
- C-H: OCCc1[c]c(C=CB(O)O)ccc1 + [H] (hydrogen atom); 472
- C-H: OCCc1[c]ccc(C=CB(O)O)c1 + [H] (hydrogen atom); 470
- C-H: OCCc1c[c]cc(C=CB(O)O)c1 + [H] (hydrogen atom); 469
- C-H: OCCc1cc[c]c(C=CB(O)O)c1 + [H] (hydrogen atom); 469
- O-H: [O]CCc1cccc(C=CB(O)O)c1 + [H] (hydrogen atom); 441
- C-H: OCCc1cccc(C=[C]B(O)O)c1 + [H] (hydrogen atom); 437
- C-C: [CH2]CO + OB(O)C=Cc1c[c]ccc1; 434
- C-H: OCCc1cccc([C]=CB(O)O)c1 + [H] (hydrogen atom); 422
- C-O: [OH] (hydroxyl radical) + [CH2]Cc1cccc(C=CB(O)O)c1; 398
- C-H: O[CH]Cc1cccc(C=CB(O)O)c1 + [H] (hydrogen atom); 397
- C-H: OC[CH]c1cccc(C=CB(O)O)c1 + [H] (hydrogen atom); 374
- C-C: [CH2]O + [CH2]c1cccc(C=CB(O)O)c1; 315

OCc1cccc(C=CCF)c1:

- C-C: OCc1c[c]ccc1 + [CH]=CCF; 489
- C-H: OCc1[c]ccc(C=CCF)c1 + [H] (hydrogen atom); 473
- C-H: OCc1[c]c(C=CCF)ccc1 + [H] (hydrogen atom); 471
- C-H: OCc1c[c]cc(C=CCF)c1 + [H] (hydrogen atom); 471
- C-H: OCc1cc[c]c(C=CCF)c1 + [H] (hydrogen atom); 470
- C-H: OCc1cccc(C=[C]CF)c1 + [H] (hydrogen atom); 460
- O-H: [O]Cc1cccc(C=CCF)c1 + [H] (hydrogen atom); 439
- C-H: OCc1cccc([C]=CCF)c1 + [H] (hydrogen atom); 436
- C-C: [CH]=Cc1cccc(CO)c1 + [CH2]F; 432
- C-C: [CH2]O + FCC=Cc1c[c]ccc1; 415
- C-F: [CH2]C=Cc1cccc(CO)c1 + [F] (fluorine atom); 388
- C-O: [OH] (hydroxyl radical) + [CH2]c1cccc(C=CCF)c1; 348
- C-H: O[CH]c1cccc(C=CCF)c1 + [H] (hydrogen atom); 347
- C-H: OCc1cccc(C=C[CH]F)c1 + [H] (hydrogen atom); 334

Oc1cccc(C=CCCl)c1:

- C-C: Oc1c[c]ccc1 + [CH]=CCCl; 491
- C-H: Oc1[c]ccc(C=CCCl)c1 + [H] (hydrogen atom); 476
- C-H: Oc1cc[c]c(C=CCCl)c1 + [H] (hydrogen atom); 474
- C-H: Oc1[c]c(C=CCCl)ccc1 + [H] (hydrogen atom); 472
- C-H: Oc1c[c]cc(C=CCCl)c1 + [H] (hydrogen atom); 472
- C-O: [OH] (hydroxyl radical) + ClCC=Cc1c[c]ccc1; 467
- C-H: Oc1cccc(C=[C]CCl)c1 + [H] (hydrogen atom); 453
- C-H: Oc1cccc([C]=CCCl)c1 + [H] (hydrogen atom); 437
- C-C: [CH]=Cc1cccc(O)c1 + [CH2]Cl; 415
- O-H: [O]c1cccc(C=CCCl)c1 + [H] (hydrogen atom); 368
- C-H: Oc1cccc(C=C[CH]Cl)c1 + [H] (hydrogen atom); 334
- C-Cl: [CH2]C=Cc1cccc(O)c1 + [Cl] (chlorine atom); 272